**Calculated effects of one substituent (isolated molecules, 298.15 K, from a machine-learned potential, ±2 kJ/mol)**

**Bond dissociation enthalpy**

{"substituent": "ethynyl", "molecule": "C#CC=C=CCS", "product": "C#C[C]=C=CCS + [H]", "bond_dissociation_enthalpy_kj_per_mol": 340.9}
{"substituent": "4-pyridyl", "molecule": "SCC=C=Cc1ccncc1", "product": "SCC=C=[C]c1ccncc1 + [H]", "bond_dissociation_enthalpy_kj_per_mol": 362.1}
{"substituent": "mercapto", "molecule": "SC=C=CCS", "product": "S[C]=C=CCS + [H]", "bond_dissociation_enthalpy_kj_per_mol": 365.6}
{"substituent": "oxiranyl", "molecule": "SCC=C=CC1CO1", "product": "SCC=C=[C]C1CO1 + [H]", "bond_dissociation_enthalpy_kj_per_mol": 371.6}
{"substituent": "H", "molecule": "C=C=CCS", "product": "[CH]=C=CCS + [H]", "bond_dissociation_enthalpy_kj_per_mol": 374.8}
{"substituent": "carbamoyl", "molecule": "NC(=O)C=C=CCS", "product": "NC(=O)[C]=C=CCS + [H]", "bond_dissociation_enthalpy_kj_per_mol": 383.6}
{"substituent": "methoxycarbonyl", "molecule": "COC(=O)C=C=CCS", "product": "COC(=O)[C]=C=CCS + [H]", "bond_dissociation_enthalpy_kj_per_mol": 386.1}

**Deprotonation enthalpy**

{"substituent": "cyano", "molecule": "N#CCCCC(N)=O", "product": "N#CCC[CH-]C(N)=O", "deprotonation_enthalpy_kj_per_mol": 1520.8}
{"substituent": "formyl", "molecule": "NC(=O)CCCC=O", "product": "NC(=O)[CH-]CCC=O", "deprotonation_enthalpy_kj_per_mol": 1535.7}
{"substituent": "aminomethyl", "molecule": "NCCCCC(N)=O", "product": "NCCC[CH-]C(N)=O", "deprotonation_enthalpy_kj_per_mol": 1540.2}
{"substituent": "fluoro", "molecule": "NC(=O)CCCF", "product": "NC(=O)[CH-]CCF", "deprotonation_enthalpy_kj_per_mol": 1543.9}
{"substituent": "acetoxy", "molecule": "CC(=O)OCCCC(N)=O", "product": "CC(=O)OCC[CH-]C(N)=O", "deprotonation_enthalpy_kj_per_mol": 1549.6}
{"substituent": "ethynyl", "molecule": "C#CCCCC(N)=O", "product": "C#CCC[CH-]C(N)=O", "deprotonation_enthalpy_kj_per_mol": 1549.8}
{"substituent": "fluoromethyl", "molecule": "NC(=O)CCCCF", "product": "NC(=O)[CH-]CCCF", "deprotonation_enthalpy_kj_per_mol": 1554.2}
{"substituent": "methoxycarbonyl", "molecule": "COC(=O)CCCC(N)=O", "product": "COC(=O)CC[CH-]C(N)=O", "deprotonation_enthalpy_kj_per_mol": 1555.3}
{"substituent": "methoxy", "molecule": "COCCCC(N)=O", "product": "COCC[CH-]C(N)=O", "deprotonation_enthalpy_kj_per_mol": 1559.8}
{"substituent": "allyl", "molecule": "C=CCCCCC(N)=O", "product": "C=CCCC[CH-]C(N)=O", "deprotonation_enthalpy_kj_per_mol": 1561.6}
{"substituent": "vinyl", "molecule": "C=CCCCC(N)=O", "product": "C=CCC[CH-]C(N)=O", "deprotonation_enthalpy_kj_per_mol": 1563.0}
{"substituent": "dimethylamino", "molecule": "CN(C)CCCC(N)=O", "product": "CN(C)CC[CH-]C(N)=O", "deprotonation_enthalpy_kj_per_mol": 1570.9}

**Hydrogenation of the C#C bond to C=C with [H][H]**

{"substituent": "chloro", "molecule": "CN(C)CC#CCCl", "product": "CN(C)CC=CCCl", "reaction_enthalpy_kj_per_mol": -178.6}
{"substituent": "mercapto", "molecule": "CN(C)CC#CCS", "product": "CN(C)CC=CCS", "reaction_enthalpy_kj_per_mol": -175.1}
{"substituent": "acetamido", "molecule": "CC(=O)NCC#CCN(C)C", "product": "CC(=O)NCC=CCN(C)C", "reaction_enthalpy_kj_per_mol": -174.7}
{"substituent": "methoxy", "molecule": "COCC#CCN(C)C", "product": "COCC=CCN(C)C", "reaction_enthalpy_kj_per_mol": -172.7}
{"substituent": "methylthio", "molecule": "CSCC#CCN(C)C", "product": "CSCC=CCN(C)C", "reaction_enthalpy_kj_per_mol": -172.5}
{"substituent": "carbamoyl", "molecule": "CN(C)CC#CCC(N)=O", "product": "CN(C)CC=CCC(N)=O", "reaction_enthalpy_kj_per_mol": -172.4}
{"substituent": "hydroxymethyl", "molecule": "CN(C)CC#CCCO", "product": "CN(C)CC=CCCO", "reaction_enthalpy_kj_per_mol": -170.2}
{"substituent": "formyl", "molecule": "CN(C)CC#CCC=O", "product": "CN(C)CC=CCC=O", "reaction_enthalpy_kj_per_mol": -170.0}
{"substituent": "H", "molecule": "CC#CCN(C)C", "product": "CC=CCN(C)C", "reaction_enthalpy_kj_per_mol": -164.4}
{"substituent": "aminomethyl", "molecule": "CN(C)CC#CCCN", "product": "CN(C)CC=CCCN", "reaction_enthalpy_kj_per_mol": -163.6}
{"substituent": "isopropyl", "molecule": "CC(C)CC#CCN(C)C", "product": "CC(C)CC=CCN(C)C", "reaction_enthalpy_kj_per_mol": -163.6}
{"substituent": "cyclopropyl", "molecule": "CN(C)CC#CCC1CC1", "product": "CN(C)CC=CCC1CC1", "reaction_enthalpy_kj_per_mol": -163.6}